# Enthalpies of isomers (calculated, gas phase, 298.15 K, ±0.2 kcal/mol)

## C5H6O5

| isomer | relative enthalpy (kcal/mol) |
| --- | --- |
| O=C(O)[C@@H]1C(=O)OC[C@@H]1O | 0.0 |
| O=C(O)[C@@H]1C(=O)OC[C@H]1O | 1.2 |

## C13H20O

| isomer | relative enthalpy (kcal/mol) |
| --- | --- |
| C=CC/C=C/CO[C@@H](C=C)C1CCC1 | 0.0 |
| C=CC/C=C\CO[C@@H](C=C)C1CCC1 | 0.9 |